**Reaction enthalpies from bond strengths, calculated (gas phase, 298.15 K, bond dissociation enthalpies in kcal/mol, from a machine-learned potential, ±0.5 kcal/mol)**

CC(CN)N(C)C + bromine (BrBr) → NBr + CC(CBr)N(C)C: ΔH 9.7 kcal/mol
  broken: N-C in CC(CN)N(C)C 86.5, Br-Br in bromine (BrBr) 46.0
  formed: N-Br in NBr 52.1, C-Br in CC(CBr)N(C)C 70.7